## Bonds broken and formed (calculated, gas phase, 298.15 K, bond dissociation enthalpies in kcal/mol, ±0.6 kcal/mol)

Sc1c[nH]c2cc(Cc3ccccc3)ccc12 + [H][H] (hydrogen) -> Cc1ccc2c(S)c[nH]c2c1 + c1ccccc1 (benzene): ΔH -7.3 kcal/mol
  broken: C-C in Sc1c[nH]c2cc(Cc3ccccc3)ccc12 90.0, H-H in [H][H] (hydrogen) 104.1
  formed: C-H in Cc1ccc2c(S)c[nH]c2c1 88.8, C-H in c1ccccc1 (benzene) 112.6

Sc1ccc2c(-c3ccccc3)c[nH]c2c1 + CCl (chloromethane) -> C (methane) + Sc1ccc2c(-c3ccccc3)c[nH]c2c1Cl: ΔH -6.3 kcal/mol
  broken: H-C in Sc1ccc2c(-c3ccccc3)c[nH]c2c1 113.8, C-Cl in CCl (chloromethane) 83.6
  formed: H-C in C (methane) 104.7, C-Cl in Sc1ccc2c(-c3ccccc3)c[nH]c2c1Cl 99.0